## Electron affinities of radicals (computed, gas phase, 298.15 K, ±2 kJ/mol)

radical: anion; electron affinity (kJ/mol)
- C#CCNS(=O)(=O)[CH]N(C)C: C#CCNS(=O)(=O)[CH-]N(C)C; 162.4
- C#CC[N]S(=O)(=O)CN(C)C: C#CC[N-]S(=O)(=O)CN(C)C; 310.3
- [C]#CCNS(=O)(=O)CN(C)C: [C-]#CCNS(=O)(=O)CN(C)C; 354.9